## Calculated vibrations of NC[C@@H]1CCCCN1C(F)(F)F, C7H13F3N2 (isolated molecules, harmonic)

Harmonic vibrations (cm^-1): 48, 75, 109, 146, 193, 204, 251, 289, 331, 345, 387, 432, 442, 474, 519, 567, 608, 641, 669, 754, 826, 853, 862, 904, 911, 925, 974, 1011, 1034, 1059, 1087, 1106, 1114, 1135, 1171, 1202, 1212, 1234, 1280, 1302, 1304, 1323, 1363, 1373, 1389, 1395, 1402, 1406, 1412, 1449, 1489, 1494, 1497, 1507, 1518, 1672, 3033, 3041, 3045, 3050, 3057, 3080, 3084, 3090, 3097, 3102, 3138, 3494, 3575
Zero-point energy: 132.3 kcal/mol
Entropy at 298.15 K (vibrations below 60 cm^-1 counted as 60): 437.0 J/(mol K)
Rotational constants (GHz): 1.121, 0.889, 0.659